Calculated positions (Å), relaxed molecules. Atoms in the order of the SMILES, hydrogens last

atom x y z
Si1 -0.439 3.471 0.384
C2 -0.304 1.605 0.379
C3 -0.959 0.978 -0.856
C4 -1.036 -0.550 -0.717
C5 0.135 -1.114 0.102
C6 0.387 -2.547 -0.259
C7 -0.242 -3.649 0.466
O8 1.134 -3.320 0.683
C9 1.377 -0.256 -0.111
C10 1.169 1.148 0.476
H11 0.172 4.007 -0.853
H12 -1.854 3.896 0.436
H13 0.275 4.043 1.544
H14 -0.843 1.244 1.262
H15 -0.368 1.244 -1.737
H16 -1.959 1.384 -1.024
H17 -1.035 -1.006 -1.712
H18 -1.977 -0.835 -0.245
H19 -0.116 -1.091 1.167
H20 0.678 -2.725 -1.291
H21 -0.898 -3.419 1.296
H22 -0.411 -4.596 -0.027
H23 2.247 -0.732 0.343
H24 1.575 -0.190 -1.185
H25 1.476 1.159 1.523
H26 1.823 1.853 -0.045

Bonds of each atom but hydrogen, with their lengths:
Si1: C2 1.871, H11 1.480, H12 1.478, H13 1.477
C2: Si1 1.871, C3 1.532, C10 1.545, H14 1.096
C3: C2 1.532, C4 1.536, H15 1.094, H16 1.092
C4: C3 1.536, C5 1.536, H17 1.095, H18 1.091
C5: C4 1.536, C6 1.499, C9 1.524, H19 1.094
C6: C5 1.499, C7 1.461, O8 1.429, H20 1.087
C7: C6 1.461, O8 1.431, H21 1.083, H22 1.081
O8: C6 1.429, C7 1.431
C9: C5 1.524, C10 1.536, H23 1.091, H24 1.094
C10: C2 1.545, C9 1.536, H25 1.091, H26 1.094

SMILES: [SiH3][C@H]1CC[C@@H]([C@@H]2CO2)CC1

---

atom x y z
N1 1.921 -3.859 1.912
N2 1.430 -2.851 1.853
N3 0.864 -1.737 1.885
C4 0.866 -1.104 0.603
O5 1.342 -1.606 -0.383
C6 0.224 0.255 0.678
C7 0.031 0.883 -0.669
C8 -1.229 0.598 -1.432
C9 -1.007 1.957 -0.820
H10 -0.728 0.150 1.204
H11 0.856 0.869 1.324
H12 0.930 0.987 -1.258
H13 -1.163 0.507 -2.504
H14 -1.957 -0.048 -0.964
H15 -1.588 2.215 0.053
H16 -0.791 2.781 -1.481

Bonds of each atom but hydrogen, with their lengths:
N1: N2 1.123
N2: N1 1.123, N3 1.250
N3: N2 1.250, C4 1.430
C4: N3 1.430, O5 1.204, C6 1.505
O5: C4 1.204
C6: C4 1.505, C7 1.499, H10 1.093, H11 1.093
C7: C6 1.499, C8 1.500, C9 1.501, H12 1.080
C8: C7 1.500, C9 1.507, H13 1.078, H14 1.080
C9: C7 1.501, C8 1.507, H15 1.080, H16 1.078

Double bonds: N1=N2, N2=N3, C4=O5

SMILES: [N-]=[N+]=NC(=O)CC1CC1